# Computed bond lengths and angles (isolated molecules, atoms numbered as in the SMILES, hydrogens last)

## S=C(CCc1ccccc1)OCCl

bond	length (Å)
S1=C2	1.625
C2-C3	1.500
C3-C4	1.542
C4-C5	1.504
C5:C6	1.394
C6:C7	1.392
C7:C8	1.390
C8:C9	1.392
C9:C10	1.389
C2-O11	1.346
O11-C12	1.405
C12-Cl13	1.774
C10:C5	1.395

angle	value (degrees)
S1-C2-C3	124.6
S1-C2-O11	125.8
C3-C2-O11	109.5
C2-C3-C4	110.2
C3-C4-C5	112.3
C4-C5-C6	120.6
C4-C5-C10	120.6
C6-C5-C10	118.7
C5-C6-C7	120.7
C6-C7-C8	120.1
C7-C8-C9	119.6
C8-C9-C10	120.1
C9-C10-C5	120.8
C2-O11-C12	118.9

## S=C(CCl)OCOc1ccccc1

bond	length (Å)
S1=C2	1.628
C2-C3	1.503
C3-Cl4	1.785
C2-O5	1.325
O5-C6	1.440
C6-O7	1.374
O7-C8	1.379
C8:C9	1.389
C9:C10	1.394
C10:C11	1.387
C11:C12	1.393
C12:C13	1.386
C13:C8	1.391

angle	value (degrees)
S1-C2-C3	123.6
S1-C2-O5	126.4
C3-C2-O5	110.0
C2-C3-Cl4	109.5
C2-O5-C6	117.4
O5-C6-O7	107.8
C6-O7-C8	117.8
O7-C8-C9	124.0
O7-C8-C13	115.1
C9-C8-C13	120.9
C8-C9-C10	118.8
C9-C10-C11	120.9
C10-C11-C12	119.4
C11-C12-C13	120.4

## S=C(COc1ccccc1)OCc1cccs1

bond	length (Å)
S1=C2	1.630
C2-C3	1.519
C3-O4	1.405
O4-C5	1.367
C5:C6	1.391
C6:C7	1.395
C7:C8	1.387
C8:C9	1.394
C9:C10	1.385
C2-O11	1.319
O11-C12	1.443
C12-C13	1.484
C13:C14	1.367
C14:C15	1.421
C15:C16	1.366
C16:S17	1.711
C10:C5	1.394
S17:C13	1.719

angle	value (degrees)
S1-C2-C3	122.0
S1-C2-O11	127.1
C3-C2-O11	110.9
C2-C3-O4	114.4
C3-O4-C5	117.5
O4-C5-C6	124.4
O4-C5-C10	115.3
C6-C5-C10	120.3
C5-C6-C7	119.2
C6-C7-C8	120.9
C7-C8-C9	119.2
C8-C9-C10	120.5
C9-C10-C5	119.8
C2-O11-C12	118.3